Calculated enthalpies of homolysis (isolated molecules, 298.15 K, ±2 kJ/mol)

O=[N+]([O-])C1COC(C2CC2)C1:

bond: radicals formed | enthalpy of homolysis (kJ/mol)
- C-N: O=[N+][O-] + [CH]1COC(C2CC2)C1 | 253.3
- C-H: O=[N+]([O-])C1[CH]OC(C2CC2)C1 + [H] | 386.1
- C-H: O=[N+]([O-])C1CO[C](C2CC2)C1 + [H] | 390.4
- C-H: O=[N+]([O-])[C]1COC(C2CC2)C1 + [H] | 397.5
- C-C: O=[N+]([O-])C1C[CH]OC1 + [CH]1CC1 | 403.7
- C-H: O=[N+]([O-])C1[CH]C(C2CC2)OC1 + [H] | 415.2
- C-H: O=[N+]([O-])C1COC([C]2CC2)C1 + [H] | 450.7
- C-H: O=[N+]([O-])C1COC(C2[CH]C2)C1 + [H] | 458.2

O=[N+]([O-])C1COC(CO)C1:

- C-N: O=[N+][O-] + OCC1C[CH]CO1 | 250.7
- C-C: O=[N+]([O-])C1C[CH]OC1 + [CH2]O | 357.5
- C-H: O=[N+]([O-])C1[CH]OC(CO)C1 + [H] | 384.8
- C-H: O=[N+]([O-])[C]1COC(CO)C1 + [H] | 395.9
- C-H: O=[N+]([O-])C1CO[C](CO)C1 + [H] | 395.9
- C-H: O=[N+]([O-])C1COC([CH]O)C1 + [H] | 400.4
- C-O: [CH2]C1CC([N+](=O)[O-])CO1 + [OH] | 403.1
- C-H: O=[N+]([O-])C1[CH]C(CO)OC1 + [H] | 414.8
- O-H: [O]CC1CC([N+](=O)[O-])CO1 + [H] | 449.2

O=[N+]([O-])C1COC(Cc2ccccc2)C1:

- C-N: O=[N+][O-] + [CH]1COC(Cc2ccccc2)C1 | 253.5
- C-C: O=[N+]([O-])C1C[CH]OC1 + [CH2]c1ccccc1 | 317.9
- C-H: O=[N+]([O-])C1COC([CH]c2ccccc2)C1 + [H] | 383.9
- C-H: O=[N+]([O-])C1[CH]OC(Cc2ccccc2)C1 + [H] | 386.5
- C-H: O=[N+]([O-])C1CO[C](Cc2ccccc2)C1 + [H] | 393.8
- C-H: O=[N+]([O-])[C]1COC(Cc2ccccc2)C1 + [H] | 397.2
- C-H: O=[N+]([O-])C1[CH]C(Cc2ccccc2)OC1 + [H] | 413.8
- C-C: [CH2]C1CC([N+](=O)[O-])CO1 + [c]1ccccc1 | 437.5
- C-H: O=[N+]([O-])C1COC(Cc2[c]cccc2)C1 + [H] | 469.1
- C-H: O=[N+]([O-])C1COC(Cc2c[c]ccc2)C1 + [H] | 471.1
- C-H: O=[N+]([O-])C1COC(Cc2cc[c]cc2)C1 + [H] | 472.5

O=[N+]([O-])C1COC(Cl)C1:

- C-N: O=[N+][O-] + ClC1C[CH]CO1 | 244.0
- C-Cl: O=[N+]([O-])C1C[CH]OC1 + [Cl] | 346.8
- C-H: O=[N+]([O-])[C]1COC(Cl)C1 + [H] | 397.6
- C-H: O=[N+]([O-])C1[CH]OC(Cl)C1 + [H] | 401.2
- C-H: O=[N+]([O-])C1CO[C](Cl)C1 + [H] | 407.4
- C-H: O=[N+]([O-])C1[CH]C(Cl)OC1 + [H] | 413.1